## Reaction thermochemistry (calculated, gas phase, 298.15 K, machine-learned potential, ±4 kJ/mol)

reaction	type	heat of reaction (kJ/mol)
C=C(Nc1cnc2c(c1)CC(CCO)C2)[N+](=O)[O-] + nitric acid, O[N+](=O)[O-] -> C=C(Nc1cnc2c(c1[N+](=O)[O-])CC(CCO)C2)[N+](=O)[O-] + water, O	nitration of the aromatic ring with nitric acid	-113.8
O=[N+]([O-])c1ccccc1S + nitric acid, O[N+](=O)[O-] -> O=[N+]([O-])c1cccc([N+](=O)[O-])c1S + water, O	nitration of the aromatic ring with nitric acid	-98.0